# Bonds broken and formed, computed (gas phase, 298.15 K, bond dissociation enthalpies in kJ/mol, from a machine-learned potential, ±1.9 kJ/mol)

NC(CO)CO + chloromethane, CCl → methane, C + NC(Cl)(CO)CO
Broken: H-C in NC(CO)CO 385, C-Cl in chloromethane, CCl 350
Formed: H-C in methane, C 438, C-Cl in NC(Cl)(CO)CO 354
ΔH = 735 - 792 = -57 kJ/mol